Geometry, calculated (gas phase, Å, at the energy minimum)

38
C12H18N2O6
H -2.1295 -1.0518 -0.2377
H -1.0982 -0.2374 2.4213
H 0.0017 1.0892 -0.0598
C 2.2464 0.4079 -0.5359
O 3.9845 -1.7353 0.5546
H 1.7112 -2.9131 -0.6846
O 1.9230 0.3386 2.5045
O -1.4112 0.0440 -1.8305
H 1.9414 -1.7702 -2.0260
C 2.2231 -2.0071 -1.0032
C -2.7287 0.9701 0.0865
H 4.0932 -3.1341 -0.9537
H 3.6102 0.5154 1.5289
H -3.2687 0.5926 -2.5697
H -4.3258 2.9988 -0.2313
C 1.8463 -0.8954 -0.0117
H -2.9790 -1.1634 -2.4516
N 2.6402 1.4231 -0.9266
C -0.5095 0.2341 0.3749
H 1.9666 0.2446 3.4588
C 2.8047 -1.2852 1.1609
O -2.4195 2.2152 -0.4527
H -2.9961 4.1498 -0.4949
C -1.7417 -0.0536 -0.4769
C -1.1334 0.5994 1.7266
C 3.7295 -2.1199 -0.8035
N 3.1699 -0.2267 2.0689
H 4.2768 -1.4415 -1.4582
C -2.5200 -0.1954 -2.6739
O -2.5179 0.8942 1.4709
H -3.7841 0.7333 -0.0758
H -2.1485 -0.1998 -3.6938
C 0.3865 -0.9760 0.4445
H -3.1951 3.3660 1.0905
H 2.3025 -2.0713 1.7304
O -0.0188 -2.0410 0.8508
H -0.6455 1.4664 2.1666
C -3.2862 3.2356 0.0125
SMILES: CO[C@@H]1OC[C@@H](C(=O)[C@]2(C#N)CCO[C@H]2NO)[C@@H]1OC

33
C11H16N2O4
H -0.3309 -1.5805 -2.8908
C -0.4904 3.0721 -2.7344
H -3.4465 -1.3315 3.2027
H -0.8445 2.5455 -3.6208
O 0.8032 0.9264 0.5208
H -1.2404 3.7856 -2.4073
C 0.8718 0.3157 -0.7365
H 1.6199 1.7232 -2.2942
C -0.2910 -0.6584 -0.8994
N -1.8414 -1.6932 1.8562
O 1.6971 -2.1102 1.3376
C 0.5171 -1.9970 1.0587
H -0.8715 -2.6751 -0.4173
H -1.5921 -0.3604 -2.6305
N -1.4617 -1.3560 4.0080
H 2.1343 2.4721 0.1343
H 0.6834 -1.5287 3.9945
H 2.8500 0.9874 0.8174
C -0.5598 -0.6314 -2.4089
C 0.0257 -2.0573 -0.3673
H -1.1366 -0.2437 -0.3524
H 0.8185 -2.5102 -0.9628
C -0.4858 -1.7616 2.1089
O -0.2755 2.1773 -1.6587
C 0.7058 1.2313 -1.9504
O 0.3298 0.3477 -2.9736
H 0.4322 3.6047 -2.9834
H 1.8279 -0.2126 -0.8487
H -1.6436 -1.1713 4.9772
C -2.3935 -1.4490 3.0157
H 1.8477 2.0487 1.8322
C -0.2359 -1.5550 3.4409
C 1.9764 1.6454 0.8321
SMILES: CO[C@@H]1OC[C@@H](CC(=O)c2c[nH]cn2)[C@@H]1OC

33
C11H16N2O4
H -1.8379 0.6406 1.3694
H 1.3059 5.2644 -3.0806
C -0.0958 0.8258 0.1523
N 1.1705 4.4579 -2.4991
C -0.7012 -2.3606 0.8036
O -1.9147 -2.1926 0.1308
H 3.1965 3.9171 -2.0621
C -0.6710 1.9310 -0.6912
H -1.3121 -1.3011 2.5346
O -1.8703 2.0902 -0.8440
H -3.0641 -0.5428 -0.2359
H 0.4634 -1.9839 3.8779
C 2.1513 3.7003 -1.9275
H -1.6142 -0.6652 -1.2424
H 0.5616 1.2702 0.9006
H -0.7713 -3.3145 1.3341
C -2.0110 -0.8036 -0.2352
H 1.3088 -3.4094 -1.5207
O 0.6434 -0.7892 2.1942
H -0.4696 -3.4767 -1.5649
C -0.6232 -1.1216 1.7000
H -0.9763 4.3192 -2.4435
C 1.1578 -1.7796 3.0565
C 0.2858 2.8432 -1.3426
C -1.1856 -0.0136 0.7947
H 2.0892 -1.3973 3.4629
H 0.5605 0.2130 -0.4698
O 0.4058 -2.3607 -0.0493
H 0.4253 -4.4111 -0.3468
C -0.0295 3.9195 -2.1327
H 1.3588 -2.7086 2.5180
C 0.4082 -3.4787 -0.9187
N 1.6551 2.7182 -1.2227
SMILES: CO[C@@H]1OC[C@H](CC(=O)c2c[nH]cn2)[C@@H]1OC

33
C11H16N2O4
C 0.4542 -0.0584 1.8038
O 3.2706 -0.2982 0.7187
C 0.0393 0.6094 0.5015
C -2.3193 -0.2617 0.2610
C -4.2522 -1.9932 -2.1638
O -2.5854 0.1907 1.3594
C 1.3831 0.8239 -0.1846
H -0.3620 1.5957 0.7398
O 1.3667 2.0467 -0.8832
N -3.1095 -1.4856 -1.7828
H 2.3837 3.1460 -2.2365
H 2.5032 1.3870 -2.4849
C -4.6616 -1.1396 -0.1760
H 4.9003 0.4981 1.7195
H -1.0559 0.3152 -1.3342
C 4.2835 -0.4054 1.7033
H -4.4404 -2.5006 -3.0935
H 0.6329 -1.1301 1.6607
O 1.6718 0.6044 2.1529
C -0.9468 -0.1562 -0.3546
C 2.4032 0.7762 0.9660
H 1.6163 0.0036 -0.8740
H -0.2537 0.0872 2.6118
H -5.2043 -0.8597 0.7071
C 2.4818 2.1863 -1.7384
H 3.8537 -0.5603 2.6921
H -6.1797 -2.1085 -1.2919
N -5.2245 -1.8088 -1.2241
H 3.4231 2.1648 -1.1825
C -3.3521 -0.9461 -0.5358
H 2.9726 1.7043 1.0738
H -0.5921 -1.1702 -0.5629
H 4.8998 -1.2570 1.4323
SMILES: CO[C@@H]1OC[C@H](CC(=O)c2c[nH]cn2)[C@H]1OC

53
C16H29F2NO5
F 3.0027 -3.1663 -2.1354
O 0.6519 -2.5725 -0.6877
C -2.2998 1.4936 -1.7931
C 2.7358 1.3819 -0.5431
H 3.8046 -0.8131 0.7087
O -3.0295 2.0533 -0.7105
C 1.5192 -1.4191 -0.6089
H -1.2881 0.6629 1.7739
H -1.3028 2.5012 0.2861
H 3.2333 0.6940 -1.2274
O 0.0340 0.4205 -0.3467
C -1.9901 0.5938 0.9387
H 1.9012 -1.1164 -1.5756
O -3.0770 -0.1603 1.4302
C 1.0632 -0.3118 0.3032
C 1.6235 1.6913 1.6656
H 4.0707 0.5934 1.7350
H -2.9142 1.6055 -2.6818
H 0.6675 -0.7647 1.2222
C 3.3153 -0.1080 1.3801
H -5.0245 -0.6083 1.4943
H -4.4899 -0.0981 -0.1173
H 3.4707 2.1265 -0.2361
H 3.3132 -5.5986 -1.3989
H -1.3624 2.0444 -1.9423
H -4.7049 1.1083 1.1603
H -1.2071 -1.1985 0.0458
C -2.2746 2.0197 0.4865
C 2.9040 -3.5923 -0.8470
F 4.1349 -3.3953 -0.2812
N -1.2644 -0.5049 -2.6876
C 2.5637 -5.0536 -0.8314
C -1.9950 0.0232 -1.5461
H -3.6459 4.2880 0.3271
H -2.0490 4.5201 1.0773
H 2.4147 2.3682 1.9897
C -1.2757 -0.1398 -0.2062
H 1.9314 -2.8954 0.9767
H 1.9369 1.8906 -1.0807
H 0.8362 2.2822 1.2012
H 1.5846 -5.1971 -1.2810
C -3.0464 4.0929 1.2147
H -0.3239 -0.1284 -2.6703
C 1.9329 -2.7193 -0.0942
H -2.9449 -0.5090 -1.4768
H -3.5155 4.5432 2.0833
C -4.3913 0.0887 0.9520
H 1.2116 1.2058 2.5526
H -1.1660 -1.5089 -2.6010
C 2.1895 0.6614 0.6895
H 2.9429 -0.6598 2.2459
H 2.5485 -5.4168 0.1933
O -2.9562 2.7014 1.4747
SMILES: CO[C@@H]1OC[C@@H](N)[C@@H](O[C@@H]([C@@H]2O[C@H]2C(C)(F)F)C(C)(C)C)[C@@H]1OC

53
C16H29F2NO5
O -0.9078 1.2389 2.7801
H 0.8550 -0.0105 -1.4943
H 2.2781 0.0447 1.2557
H 0.5030 4.0489 0.0849
C -0.4972 -1.6717 -1.3853
H -1.4363 3.0629 -2.2025
H -1.0199 1.3502 -2.0927
H 3.0484 -2.8923 -0.5702
C 0.2864 0.4723 2.8576
H 2.6570 -1.7501 -1.8687
H 1.1695 -2.0072 0.7715
H 0.2529 2.5860 -2.0282
C -0.5572 3.8405 0.2471
C -0.7688 2.3438 -1.7256
C -0.9244 2.4272 -0.2075
C 1.0739 0.5646 4.1358
H 1.5547 1.7351 5.8243
H -1.0197 -2.2337 -0.6041
H -3.3438 -0.7870 -2.7321
C 1.5925 -1.3917 -0.0330
C 2.2395 -2.3324 -1.0373
H -3.0317 2.8342 -0.3339
C 0.2757 -2.6634 -2.2441
H 0.7872 -5.0630 -3.2599
H -2.5359 2.1989 1.2406
C -0.0415 -4.4849 -3.6657
H -0.8333 -5.1541 -3.9861
F 2.3858 0.3111 3.8115
C -2.7431 -1.4224 -2.0869
C 0.0430 1.4129 0.4399
C 0.4400 -0.6707 -0.7241
O -0.6017 -3.6355 -2.6771
H -1.1284 4.5684 -0.3292
H 1.0388 1.5888 0.0159
H -3.1012 -1.3299 -1.0583
O -1.4083 -0.9607 -2.1910
C 0.9774 1.8446 4.9102
H 0.7205 -2.1332 -3.1035
H -2.8285 -2.4595 -2.4107
H -0.7861 4.0020 1.3005
N 2.6029 -0.4450 0.4321
C 0.1911 1.6004 1.9330
O 1.3079 -3.2846 -1.5052
H 0.3071 -3.8984 -4.5196
F 0.6909 -0.4711 4.9388
H -0.0630 2.0437 5.1491
C -2.3731 2.1231 0.1673
H 1.3797 2.6710 4.3306
O -0.3605 0.0780 0.1775
H 0.6698 2.5287 2.2238
H 0.2020 -0.5340 2.4659
H -2.6459 1.1182 -0.1502
H 3.4267 -0.9523 0.7333
SMILES: CO[C@@H]1OC[C@@H](N)[C@H](O[C@H]([C@H]2O[C@@H]2C(C)(F)F)C(C)(C)C)[C@H]1OC